Isomers of C13H18N2O, calculated (gas phase, 298.15 K, machine-learned potential, ±0.03 eV)

isomer: ΔH relative to the lowest isomer listed (eV)
- NC(=O)[C@H]1CCC[C@@H](Cc2ccccc2)N1: 0.000
- O=C(Nc1ccccn1)C1CCCCCC1: 0.269
- CC(=O)N[C@H]1CCN(Cc2ccccc2)C1: 0.681
- N[C@H](Cc1ccccc1)C(=O)NCC1CC1: 1.126
- CC(=O)NC/C=C\c1cccc(N(C)C)c1: 1.262
- CNc1cc(C)cnc1CC(=O)C1CCC1: 1.612
- CN(C)c1cccc(NC(=O)CC2CC2)c1: 1.626
- C=C[C@H]1CCC[C@H]2NC[C@@H](C#N)[C@@]12C(C)=O: 1.725
- C=C[C@H](CCO)N/C=C\c1ccc(N)cc1: 2.077
- CNc1ccc2c(c1)[C@H](C)CC[C@@H]2/C=N/O: 2.219
- C=C[C@H](CN)OC/C=C/c1ccc(N)cc1: 2.354
- C#CCC(=O)[C@H]1[C@H](C#C)C[C@H](C)CN1CN: 4.639